## Conformers (calculated, isolated molecules, atoms numbered as in the SMILES, hydrogens last, from a machine-learned potential, ±0.4 kJ/mol)

### CSc1ccc(C(C)C)c(N(C)C)c1

conformer: shape | ΔE (kJ/mol)
1: C1-S2-C3-C4 -2°; C5-C6-C7-C8 -96°; C6-C10-N11-C12 -150° | 0.0
2: C1-S2-C3-C4 -59°; C5-C6-C7-C8 -63°; C6-C10-N11-C12 -76° | 1.4
3: C1-S2-C3-C4 132°; C5-C6-C7-C8 61°; C6-C10-N11-C12 -76° | 1.5
4: C1-S2-C3-C4 1°; C5-C6-C7-C8 116°; C6-C10-N11-C12 -116° | 5.3
5: C1-S2-C3-C4 113°; C5-C6-C7-C8 -117°; C6-C10-N11-C12 -117° | 8.6

### CSc1ccc(N(C)C)c(Cc2ccccc2)c1

1: C1-S2-C3-C4 6°; C5-C6-N7-C8 -73°; C6-C10-C11-C12 -72°; C10-C11-C12-C13 -51° | 0.0
2: C1-S2-C3-C4 -179°; C5-C6-N7-C8 50°; C6-C10-C11-C12 -72°; C10-C11-C12-C13 -50° | 0.0
3: C1-S2-C3-C4 3°; C5-C6-N7-C8 -90°; C6-C10-C11-C12 -85°; C10-C11-C12-C13 -40° | 0.2
4: C1-S2-C3-C4 -84°; C5-C6-N7-C8 -46°; C6-C10-C11-C12 74°; C10-C11-C12-C13 -128° | 3.3